# Heats of reaction, computed (isolated molecules, 298.15 K, machine-learned potential, ±0.02 eV)

| reaction | type | ΔH (eV) | ΔG (eV) |
| --- | --- | --- | --- |
| CC=C(C)O + water (O) → CC(O)C(C)O | addition of water to the C=C bond | -0.318 | 0.205 |
| CC=C(C)O + 1,3-butadiene (C=CC=C) → CC1CC=CCC1(C)O | Diels-Alder reaction with 1,3-butadiene | -1.633 | -0.934 |
| CC=C(C)O + chlorine (ClCl) → CC=C(O)CCl + hydrogen chloride (Cl) | chlorination of a saturated carbon | -1.191 | -1.155 |
| CC=C(C)O + hydrogen bromide (Br) → CC(O)C(C)Br | addition of hydrogen bromide to the C=C bond | -0.612 | -0.104 |
| C=CCC(C#CC)=NO + methane (C) → C#CC(CC=C)=NO + ethane (CC) | exchange of groups with methane | 0.354 | 0.362 |
| C=CCC(C#CC)=NO + chlorine (ClCl) → C=CCC(C#CCCl)=NO + hydrogen chloride (Cl) | chlorination of a saturated carbon | -1.022 | -0.976 |
| C=CCC(C#CC)=NO + 1,3-butadiene (C=CC=C) → CC#CC(CC1CC=CCC1)=NO | Diels-Alder reaction with 1,3-butadiene | -1.775 | -1.113 |
| C=CCC(C#CC)=NO + hydrogen ([H][H]) → C=CCC(C#CC)NO | hydrogenation of the C=N bond | -0.491 | -0.117 |